## Conformers, computed (isolated molecules, atoms numbered as in the SMILES, hydrogens last, ±0.004 eV)

### COCCC(=O)O/N=C\P(C)C

conformer  shape                                                                                     relative energy (eV)
1          C1-O2-C3-C4 -170°; O2-C3-C4-C5 74°; C3-C4-C5-O6 15°; C4-C5-O7-N8 -4°; C5-O7-N8-C9 178°    0.000
2          C1-O2-C3-C4 179°; O2-C3-C4-C5 180°; C3-C4-C5-O6 0°; C4-C5-O7-N8 -180°; C5-O7-N8-C9 -177°  0.005
3          C1-O2-C3-C4 180°; O2-C3-C4-C5 178°; C3-C4-C5-O6 -9°; C4-C5-O7-N8 175°; C5-O7-N8-C9 168°   0.006
4          C1-O2-C3-C4 179°; O2-C3-C4-C5 -177°; C3-C4-C5-O6 96°; C4-C5-O7-N8 2°; C5-O7-N8-C9 -177°   0.035
5          C1-O2-C3-C4 179°; O2-C3-C4-C5 -177°; C3-C4-C5-O6 96°; C4-C5-O7-N8 0°; C5-O7-N8-C9 178°    0.036

### COCCC(=O)O/N=C/S

conformer  shape                                                                                      relative energy (eV)
1          C1-O2-C3-C4 -172°; O2-C3-C4-C5 70°; C3-C4-C5-O6 41°; C4-C5-O7-N8 -174°; C5-O7-N8-C9 -165°  0.000
2          C1-O2-C3-C4 -180°; O2-C3-C4-C5 -180°; C3-C4-C5-O6 0°; C4-C5-O7-N8 180°; C5-O7-N8-C9 180°   0.008
3          C1-O2-C3-C4 -173°; O2-C3-C4-C5 75°; C3-C4-C5-O6 12°; C4-C5-O7-N8 -3°; C5-O7-N8-C9 178°     0.043
4          C1-O2-C3-C4 -179°; O2-C3-C4-C5 -179°; C3-C4-C5-O6 0°; C4-C5-O7-N8 -180°; C5-O7-N8-C9 180°  0.069
5          C1-O2-C3-C4 178°; O2-C3-C4-C5 -179°; C3-C4-C5-O6 98°; C4-C5-O7-N8 -1°; C5-O7-N8-C9 -177°   0.076

### COCCC(=O)O/N=C\S

conformer  shape                                                                                      relative energy (eV)
1          C1-O2-C3-C4 176°; O2-C3-C4-C5 -62°; C3-C4-C5-O6 -70°; C4-C5-O7-N8 178°; C5-O7-N8-C9 111°   0.000
2          C1-O2-C3-C4 180°; O2-C3-C4-C5 -180°; C3-C4-C5-O6 0°; C4-C5-O7-N8 0°; C5-O7-N8-C9 -179°     0.007
3          C1-O2-C3-C4 172°; O2-C3-C4-C5 -74°; C3-C4-C5-O6 -14°; C4-C5-O7-N8 4°; C5-O7-N8-C9 -177°    0.025
4          C1-O2-C3-C4 -180°; O2-C3-C4-C5 -180°; C3-C4-C5-O6 0°; C4-C5-O7-N8 -180°; C5-O7-N8-C9 180°  0.039
5          C1-O2-C3-C4 180°; O2-C3-C4-C5 180°; C3-C4-C5-O6 0°; C4-C5-O7-N8 0°; C5-O7-N8-C9 -180°      0.046

### COCCC(=O)O/N=C/S(C)(=O)=O

conformer  shape                                                                                       relative energy (eV)
1          C1-O2-C3-C4 -175°; O2-C3-C4-C5 68°; C3-C4-C5-O6 41°; C4-C5-O7-N8 -177°; C5-O7-N8-C9 -177°   0.000
2          C1-O2-C3-C4 174°; O2-C3-C4-C5 -67°; C3-C4-C5-O6 -44°; C4-C5-O7-N8 176°; C5-O7-N8-C9 174°    0.001
3          C1-O2-C3-C4 180°; O2-C3-C4-C5 -180°; C3-C4-C5-O6 87°; C4-C5-O7-N8 175°; C5-O7-N8-C9 -180°   0.059
4          C1-O2-C3-C4 -180°; O2-C3-C4-C5 180°; C3-C4-C5-O6 -86°; C4-C5-O7-N8 -178°; C5-O7-N8-C9 176°  0.060
5          C1-O2-C3-C4 -79°; O2-C3-C4-C5 -178°; C3-C4-C5-O6 -9°; C4-C5-O7-N8 178°; C5-O7-N8-C9 178°    0.085